## Conformers of O=C(/C=C\S)CC(F)(F)F, computed (gas phase, atoms numbered as in the SMILES, hydrogens last, ±0.004 eV)

conformer	shape	ΔE (eV)
1	O1-C2-C3-C4 1°; C3-C4-S5-H13 0°; O1-C2-C6-C7 -105°; C2-C6-C7-F8 -66°	0.000
2	O1-C2-C3-C4 -180°; C3-C4-S5-H13 180°; O1-C2-C6-C7 0°; C2-C6-C7-F8 -61°	0.221
3	O1-C2-C3-C4 -175°; C3-C4-S5-H13 167°; O1-C2-C6-C7 -90°; C2-C6-C7-F8 -59°	0.257